Enthalpies of isomers (computed, gas phase, 298.15 K)

**C5H9NO2S3 (±0.9 kJ/mol)**

{"isomer": "CS(=O)(=O)[C@]12CN[C@@H]1SCS2", "delta_h_relative_to_the_lowest_isomer_listed_kj_per_mol": 117}
{"isomer": "CS(=O)(=O)[C@]12CN[C@H]1SCS2", "delta_h_relative_to_the_lowest_isomer_listed_kj_per_mol": 0}

**C6H8N2O3S (±2 kJ/mol)**

{"isomer": "CC(=O)Nc1cc([S@](C)=O)no1", "delta_h_relative_to_the_lowest_isomer_listed_kj_per_mol": 143}
{"isomer": "COC(=O)c1cc([S@](C)=O)[nH]n1", "delta_h_relative_to_the_lowest_isomer_listed_kj_per_mol": 79}
{"isomer": "CC(=O)c1nnc(OCCO)s1", "delta_h_relative_to_the_lowest_isomer_listed_kj_per_mol": 68}
{"isomer": "CS(=O)(=O)c1ccnc(CO)n1", "delta_h_relative_to_the_lowest_isomer_listed_kj_per_mol": 28}
{"isomer": "COc1ccc(S(N)(=O)=O)cn1", "delta_h_relative_to_the_lowest_isomer_listed_kj_per_mol": 0}

**C13H24N4O3 (±1.3 kJ/mol)**

{"isomer": "CC(=O)N[C@H]1CCC[C@]1(NO)C(=O)NC1CCNCC1", "delta_h_relative_to_the_lowest_isomer_listed_kj_per_mol": 12}
{"isomer": "CC(=O)N[C@H]1CCC[C@@]1(NO)C(=O)NC1CCNCC1", "delta_h_relative_to_the_lowest_isomer_listed_kj_per_mol": 0}

**C12H19NO (±3 kJ/mol)**

{"isomer": "C=CC[C@H](C=C)C[C@H](C=C)NC(C)=O", "delta_h_relative_to_the_lowest_isomer_listed_kj_per_mol": 97}
{"isomer": "COCNc1cccc(C(C)(C)C)c1", "delta_h_relative_to_the_lowest_isomer_listed_kj_per_mol": 0}

**C11H12N6O3 (±1.3 kJ/mol)**

{"isomer": "C#CN1C[C@H](N)[C@H](C(=O)c2nnno2)[C@H]2[C@H]1N2C(C)=O", "delta_h_relative_to_the_lowest_isomer_listed_kj_per_mol": 188}
{"isomer": "C#CN1C[C@H](N)[C@@H](C(=O)c2nnno2)[C@H]2[C@@H]1N2C(C)=O", "delta_h_relative_to_the_lowest_isomer_listed_kj_per_mol": 1}
{"isomer": "C#CN1C[C@H](N)[C@H](C(=O)c2nnno2)[C@H]2[C@@H]1N2C(C)=O", "delta_h_relative_to_the_lowest_isomer_listed_kj_per_mol": 0}

**C14H16O (±1 kJ/mol)**

{"isomer": "C=C(C)[C@H]1C[C@H]1/C=C/Oc1ccccc1", "delta_h_relative_to_the_lowest_isomer_listed_kj_per_mol": 4}
{"isomer": "C=C(C)[C@H]1C[C@@H]1/C=C/Oc1ccccc1", "delta_h_relative_to_the_lowest_isomer_listed_kj_per_mol": 3}
{"isomer": "C=C(C)[C@H]1C[C@H]1/C=C\\Oc1ccccc1", "delta_h_relative_to_the_lowest_isomer_listed_kj_per_mol": 0}
{"isomer": "C=C(C)[C@H]1C[C@@H]1/C=C\\Oc1ccccc1", "delta_h_relative_to_the_lowest_isomer_listed_kj_per_mol": 0}